## Computed reaction energies (gas phase, 298.15 K, machine-learned potential, ±0.6 kcal/mol)

{"reaction": "C=CCNC=CCC#N + O ⇌ N#CCC=CNCCCO", "type": "addition of water to the C=C bond", "delta_h_kcal_per_mol": -8.9, "delta_g_kcal_per_mol": 2.5}
{"reaction": "C=CCNC=CCC#N + Br ⇌ CC(Br)CNC=CCC#N", "type": "addition of hydrogen bromide to the C=C bond", "delta_h_kcal_per_mol": -20.1, "delta_g_kcal_per_mol": -9.0}